Tautomeric equilibria (computed, gas phase, 298.15 K, ±1.4 to 3 kJ/mol):

tautomer A: tautomer B | ΔH (A to B) (kJ/mol) | ΔG (A to B) (kJ/mol)
- CC(=O)c1cccc2cc(F)[nH]c12: C=C(O)C1C=CC=C2C=C(F)N=C21 | 199 | 199
- CC(=O)c1cccc2cc(F)[nH]c12: CC(O)=c1cccc2c1=NC(F)=C2 | 72 | 72
- CC(=O)c1cccc2cc(F)[nH]c12: C=C(O)c1cccc2cc(F)[nH]c12 | 66 | 67
- CC(=O)c1cccc2cc(F)[nH]c12: CC(=O)C1C=CC=C2C=C(F)N=C21 | 158 | 154
- CC(CCC=O)C(=O)O: CC(CCC=O)=C(O)O | 83 | 87
- CC(CCC=O)C(=O)O: CC(CC=CO)C(=O)O | 23 | 29
- CC(CCC=O)C(=O)O: CC(CC=CO)=C(O)O | 133 | 133
- COC(O)(CC=O)Oc1ccccc1: COC(O)(C=CO)Oc1ccccc1 | 34 | 35
- O=CC1CCC(=O)C(Cc2ccccc2)C1: OC=C1CCC(O)=C(Cc2ccccc2)C1 | 69 | 69
- O=CC1CCC(=O)C(Cc2ccccc2)C1: O=CC1CCC(O)=C(Cc2ccccc2)C1 | 35 | 35
- O=CC1CCC(=O)C(Cc2ccccc2)C1: O=C1CCC(=CO)CC1Cc1ccccc1 | 32 | 31
- O=CC1CCC(=O)C(Cc2ccccc2)C1: OC=C1CC=C(O)C(Cc2ccccc2)C1 | 76 | 75
- COC(=O)C(CO)CS(C)(=O)=O: COC(O)=C(CO)CS(C)(=O)=O | 78 | 78
- CCC(=O)N(C)C: CC=C(O)N(C)C | 98 | 102
- COC(=O)CC(N)CN: COC(O)=CC(N)CN | 91 | 92
- CCC(=N)C(=O)OC: CC=C(N)C(=O)OC | -5 | -7